Distorted molecules: computed positions (Å) and forces (eV/Å, ±0.009); atoms in the order of the SMILES, hydrogens last

**CC(C)COS(=O)(=O)O**

Energy above the relaxed shape: 0.395 eV

{"atoms": ["C", "C", "C", "C", "O", "S", "O", "O", "O", "H", "H", "H", "H", "H", "H", "H", "H", "H", "H"],
 "positions": [[-1.967, 0.335, -0.083], [-0.673, 0.582, -0.73], [-0.736, 0.279, -2.242], [0.411, -0.272, -0.148], [0.543, 0.045, 1.275], [1.606, -0.757, 2.075], [1.439, -0.29, 3.446], [1.617, -2.1, 1.737], [2.973, -0.134, 1.536], [-2.813, 0.978, -0.45], [-2.31, -0.731, -0.184], [-1.99, 0.487, 1.069], [-0.396, 1.638, -0.561], [-1.018, -0.731, -2.402], [-1.52, 0.962, -2.671], [0.229, 0.537, -2.724], [1.373, -0.11, -0.602], [0.165, -1.341, -0.188], [3.167, 0.686, 1.98]],
 "forces": [[-2.962, -0.637, 2.581], [1.028, 0.635, -0.688], [-0.058, 2.469, 0.213], [-0.055, -0.754, 0.734], [-0.109, -0.003, -0.369], [0.155, 3.597, 3.621], [0.306, -1.0, -2.369], [0.048, -1.836, -0.765], [-0.303, -1.001, -0.546], [0.945, -0.533, 0.043], [0.356, 0.832, -0.207], [0.436, -0.055, -1.887], [0.006, -0.363, -0.264], [-0.147, -0.949, -0.311], [0.718, -0.8, 0.182], [-0.576, -0.388, 0.149], [0.34, 0.137, -0.307], [-0.011, 0.218, -0.229], [-0.114, 0.432, 0.419]]}

**C=C/C=C(/C(=O)S)c1ccc(C(F)(F)F)cc1**

Energy above the relaxed shape: 0.412 eV

{"atoms": ["C", "C", "C", "C", "C", "O", "S", "C", "C", "C", "C", "C", "F", "F", "F", "C", "C", "H", "H", "H", "H", "H", "H", "H", "H", "H"],
 "positions": [[-3.074, 2.545, -1.253], [-2.072, 1.713, -0.965], [-1.506, 0.769, -1.899], [-0.574, -0.138, -1.678], [-0.118, -1.022, -2.776], [-0.616, -1.009, -3.927], [1.178, -2.126, -2.358], [0.087, -0.226, -0.357], [-0.395, -1.114, 0.634], [0.234, -1.224, 1.848], [1.375, -0.446, 2.177], [2.053, -0.615, 3.442], [2.68, 0.543, 3.827], [1.194, -0.98, 4.447], [2.973, -1.575, 3.413], [1.849, 0.388, 1.17], [1.228, 0.484, -0.077], [-3.489, 2.548, -2.275], [-3.417, 3.25, -0.559], [-1.691, 1.694, 0.035], [-1.937, 0.775, -2.932], [1.234, -2.678, -3.579], [-1.27, -1.711, 0.422], [-0.192, -1.887, 2.606], [2.759, 0.996, 1.374], [1.673, 1.172, -0.832]],
 "forces": [[0.273, -0.631, -1.913], [0.165, -0.333, 0.343], [-1.957, 0.77, -2.128], [1.185, -0.507, 0.727], [-1.449, 0.031, -2.982], [1.058, 0.092, 2.65], [0.349, -0.232, 0.21], [-0.269, -1.144, 0.444], [0.02, 0.449, -0.772], [0.312, -0.055, 1.443], [-1.798, -0.282, -2.703], [0.455, 0.394, 2.384], [-0.558, -1.114, -0.175], [0.615, 0.607, -0.781], [0.281, 0.039, -0.11], [1.305, 0.694, 0.663], [0.993, 1.132, -0.303], [0.126, 0.115, 0.654], [-0.57, 0.722, 0.832], [0.292, 0.088, 0.441], [0.396, 0.053, 0.916], [-0.102, 0.109, 0.043], [-0.039, -0.012, 0.024], [0.236, 0.188, -0.3], [-0.832, -0.512, -0.256], [-0.487, -0.664, 0.65]]}

**COc1ccc(CSCC(C)C)cc1**

Energy above the relaxed shape: 3.741 eV

{"atoms": ["C", "O", "C", "C", "C", "C", "C", "S", "C", "C", "C", "C", "C", "C", "H", "H", "H", "H", "H", "H", "H", "H", "H", "H", "H", "H", "H", "H", "H", "H", "H", "H"],
 "positions": [[2.724, -1.555, -3.688], [3.269, -1.162, -2.444], [2.487, -0.38, -1.653], [1.203, 0.035, -1.978], [0.498, 0.843, -1.081], [1.214, 1.361, 0.49], [0.271, 2.091, 1.088], [-0.129, 1.247, 2.649], [-0.923, -0.244, 2.011], [-2.266, -0.03, 1.317], [-3.329, 0.466, 2.285], [-2.698, -1.33, 0.646], [2.343, 0.805, 0.439], [3.055, 0.01, -0.436], [1.826, -2.159, -3.553], [3.49, -2.147, -4.177], [2.487, -0.687, -4.306], [0.738, -0.251, -2.908], [-0.503, 1.164, -1.341], [0.846, 2.962, 1.4], [-0.644, 2.452, 0.621], [-0.221, -0.741, 1.341], [-1.054, -0.888, 2.884], [-2.127, 0.723, 0.535], [-3.524, -0.289, 3.05], [-3.012, 1.38, 2.784], [-4.267, 0.664, 1.764], [-2.831, -2.118, 1.39], [-1.953, -1.668, -0.074], [-3.646, -1.201, 0.124], [2.783, 1.088, 1.386], [4.056, -0.326, -0.202]],
 "forces": [[-0.027, 0.015, -0.025], [-0.114, 0.01, -0.078], [1.701, -0.053, 1.367], [-1.648, 1.317, 0.985], [1.857, 0.115, 1.921], [-5.381, -3.999, -12.428], [-2.016, 3.702, 4.829], [-0.563, 0.161, 0.871], [0.04, -0.019, -0.114], [0.007, 0.019, 0.019], [-0.028, 0.001, -0.009], [0.0, 0.006, 0.002], [5.274, -0.308, 3.993], [-0.24, -0.92, -1.987], [0.011, -0.015, -0.027], [0.002, -0.013, -0.004], [0.007, -0.025, -0.02], [-0.068, -0.003, -0.059], [-0.081, 0.124, 0.136], [-0.618, 0.78, 0.701], [0.415, -0.443, -0.541], [0.009, -0.023, -0.035], [0.024, 0.032, 0.013], [-0.002, -0.01, -0.011], [0.004, 0.01, -0.004], [-0.003, -0.005, 0.003], [0.019, -0.009, 0.013], [-0.001, 0.004, 0.004], [0.006, 0.001, -0.009], [0.003, -0.003, 0.004], [1.528, -0.531, 0.428], [-0.116, 0.085, 0.062]]}

**C=C/C=C(/C(=O)S(C)(=O)=O)c1ccco1**

Energy above the relaxed shape: 4.601 eV

{"atoms": ["C", "C", "C", "C", "C", "O", "S", "C", "O", "O", "C", "C", "C", "C", "O", "H", "H", "H", "H", "H", "H", "H", "H", "H", "H"],
 "positions": [[-1.124, 2.154, -2.862], [-0.07, 1.41, -2.141], [-0.578, 0.861, -0.841], [0.24, -0.01, -0.143], [-0.422, -0.603, 1.116], [0.022, -1.373, 1.87], [-2.278, -0.138, 1.436], [-2.514, -0.708, 3.026], [-2.252, 1.423, 1.768], [-3.182, -0.4, 0.414], [1.5, -0.426, -0.311], [2.151, -1.524, 0.063], [3.483, -1.383, -0.43], [3.53, -0.336, -1.422], [2.409, 0.343, -1.309], [-0.777, 2.715, -3.732], [-2.002, 2.535, -2.29], [0.755, 1.116, -2.657], [-1.57, 1.126, -0.575], [-1.806, -0.615, 3.88], [-2.43, -1.866, 2.804], [-3.571, -0.607, 3.337], [1.912, -2.186, 0.82], [4.465, -2.161, -0.336], [4.184, 0.229, -1.901]],
 "forces": [[3.689, -0.565, 2.698], [-7.977, 2.357, 0.215], [3.69, -0.549, -2.311], [-6.229, 1.797, 2.356], [-1.345, 1.413, -2.766], [1.103, -1.54, 1.942], [3.133, 10.048, 2.958], [-0.816, -5.563, 1.02], [0.511, -4.776, -1.275], [-2.123, -2.346, -1.917], [4.264, 1.202, -3.854], [3.228, 0.914, -0.25], [4.332, -1.64, -3.027], [-3.077, -3.879, 5.734], [-3.961, -0.734, 1.791], [-0.574, -0.427, -0.127], [0.673, -0.626, -0.705], [2.34, -0.692, -0.81], [-0.439, 0.142, 0.447], [-0.243, 0.921, -1.275], [-0.321, 1.543, 0.76], [0.623, 0.484, -0.388], [-0.761, -1.153, 0.969], [-3.224, 2.186, -0.013], [3.501, 1.487, -2.172]]}

**C=CCCC(=C=O)C#N**

Energy above the relaxed shape: 2.016 eV

{"atoms": ["C", "C", "C", "C", "C", "C", "O", "C", "N", "H", "H", "H", "H", "H", "H", "H"],
 "positions": [[1.433, 2.216, 0.137], [0.441, 1.343, 0.303], [0.303, 0.024, 0.81], [0.355, -1.15, -0.055], [-1.07, -1.165, -0.576], [-1.329, -0.976, -1.861], [-1.517, -0.814, -2.99], [-2.167, -1.343, 0.309], [-3.021, -1.487, 1.081], [1.267, 3.175, -0.33], [2.438, 1.992, 0.473], [-0.555, 1.603, -0.041], [1.617, -0.105, 1.328], [-0.087, -0.112, 1.769], [1.036, -1.065, -0.902], [0.552, -2.107, 0.43]],
 "forces": [[0.207, -0.539, 0.289], [-2.214, 1.862, -1.571], [9.012, -1.308, 3.551], [-1.61, -0.76, -1.345], [-0.705, -0.81, -0.999], [-0.144, -0.153, 0.024], [0.039, 0.085, -0.049], [0.077, -0.001, -0.06], [-0.032, -0.004, 0.028], [-0.1, -0.04, 0.033], [0.024, -0.059, 0.016], [-0.083, 1.02, -0.448], [-2.863, 0.239, -0.941], [-1.691, -0.074, 1.019], [0.035, 0.231, 0.18], [0.047, 0.309, 0.273]]}

**OC/C=C\[C@H]1C[C@H]1Cl**

Energy above the relaxed shape: 2.512 eV

{"atoms": ["O", "C", "C", "C", "C", "C", "C", "Cl", "H", "H", "H", "H", "H", "H", "H", "H", "H"],
 "positions": [[0.287, -2.783, -0.788], [0.215, -2.052, 0.392], [1.279, -0.817, 0.712], [0.89, 0.48, 0.551], [-0.441, 1.078, 0.539], [-0.528, 2.361, -0.176], [-1.141, 1.103, -0.845], [-0.507, 0.496, -2.15], [0.354, -2.021, -1.572], [0.195, -2.73, 1.277], [-0.786, -1.677, 0.458], [2.3, -1.24, 0.542], [1.878, 1.083, 0.69], [-1.008, 0.805, 1.479], [0.27, 2.71, -0.715], [-1.172, 3.015, 0.159], [-2.239, 0.82, -0.737]],
 "forces": [[1.452, 2.941, -3.492], [0.059, 1.503, 2.877], [-2.295, -2.785, -3.054], [4.549, -1.017, 1.686], [0.57, -1.322, 0.353], [-0.644, -3.906, -1.106], [-3.801, 1.853, 6.111], [2.612, -2.31, -4.799], [-0.34, -3.028, 2.973], [0.703, -0.042, -0.845], [-0.68, 0.99, -0.003], [-0.593, 1.145, 0.714], [-2.177, -0.072, -0.53], [0.202, 0.789, -1.467], [2.039, 0.72, -0.832], [-3.084, 3.422, 1.542], [1.424, 1.118, -0.128]]}